Computed binding of pairs of molecules (isolated molecules, best geometry found, against the relaxed molecules far apart, from a machine-learned potential, ±0.1 kcal/mol):

pair: binding energy (kcal/mol), closest contact
[O-][N+]#CCCl with ethylene (C=C): 3.3, N···H 2.78 Å
FC(F)C=S with ethanol (CCO): 4.3, F···H 2.26 Å
CCC=C=O with acetic acid (CC(=O)O): 5.6, O···H 2.00 Å
NCCCS with fluorobenzene (Fc1ccccc1): 5.1, H···F 2.35 Å
O=C(O)CNCl with toluene (Cc1ccccc1): 5.3, H···C 2.39 Å
C#C[N+](=O)[O-] with 2-pyridone (O=c1cccc[nH]1): 7.2, O···H 2.10 Å

13
[O-][N+]#CCCl and C=C, binding energy 3.3 kcal/mol
O 0.17 2.06 2.07
N -0.06 0.89 1.84
C -0.26 -0.24 1.69
C -0.60 -1.52 1.08
Cl -2.28 -1.52 0.47
H 0.05 -1.69 0.22
H -0.51 -2.33 1.79
C -0.00 0.49 -1.75
C 1.16 0.95 -1.30
H -0.05 -0.22 -2.56
H -0.94 0.83 -1.33
H 1.21 1.67 -0.50
H 2.10 0.62 -1.73

16
FC(F)C=S and CCO, binding energy 4.3 kcal/mol
F 1.38 1.76 1.20
C 1.81 0.64 1.84
F 2.16 -0.25 0.87
C 0.68 0.07 2.65
S 0.79 -0.10 4.25
H 2.69 0.88 2.43
H -0.19 -0.21 2.07
C -1.14 -0.60 -2.57
C -1.30 0.09 -1.23
O -0.62 -0.59 -0.18
H -1.69 -0.07 -3.34
H -1.51 -1.62 -2.51
H -0.09 -0.63 -2.86
H -2.34 0.11 -0.93
H -0.95 1.13 -1.29
H 0.32 -0.60 -0.39

19
CCC=C=O and CC(=O)O, binding energy 5.6 kcal/mol
C -2.04 2.91 -1.36
C -1.84 2.11 -0.08
C -0.87 0.97 -0.27
C -1.20 -0.29 -0.12
O -1.52 -1.40 0.02
H -1.09 3.31 -1.71
H -2.72 3.74 -1.20
H -2.44 2.28 -2.15
H -1.47 2.76 0.71
H -2.80 1.71 0.26
H 0.16 1.14 -0.55
C 3.16 -2.60 0.94
C 1.80 -2.07 0.58
O 1.59 -1.09 -0.09
O 0.83 -2.83 1.10
H 3.92 -1.96 0.51
H 3.26 -2.63 2.02
H 3.27 -3.61 0.57
H -0.02 -2.45 0.83